# Computed conformers (gas phase, atoms numbered as in the SMILES, hydrogens last, machine-learned potential, ±0.004 eV)

## CC#C[C@H]1O[C@@H]1C(C)C

conformer,shape,ΔE (eV)
1,O5-C6-C7-C8 -163°,0.000
2,O5-C6-C7-C8 -44°,0.030
3,O5-C6-C7-C8 73°,0.033

## ClCOCOCc1ccncc1

conformer,shape,ΔE (eV)
1,Cl1-C2-O3-C4 -73°; C2-O3-C4-O5 -64°; O3-C4-O5-C6 -68°; C4-O5-C6-C7 -69°; O5-C6-C7-C8 -51°,0.000
2,Cl1-C2-O3-C4 -72°; C2-O3-C4-O5 -64°; O3-C4-O5-C6 -68°; C4-O5-C6-C7 -178°; O5-C6-C7-C8 27°,0.008
3,Cl1-C2-O3-C4 -73°; C2-O3-C4-O5 -65°; O3-C4-O5-C6 -64°; C4-O5-C6-C7 94°; O5-C6-C7-C8 -115°,0.013
4,Cl1-C2-O3-C4 -93°; C2-O3-C4-O5 66°; O3-C4-O5-C6 67°; C4-O5-C6-C7 70°; O5-C6-C7-C8 44°,0.054
5,Cl1-C2-O3-C4 -90°; C2-O3-C4-O5 68°; O3-C4-O5-C6 64°; C4-O5-C6-C7 173°; O5-C6-C7-C8 133°,0.075